# Bond strengths (calculated, isolated molecules, 298.15 K, from a machine-learned potential, ±2 kJ/mol)

## C#CCC(O)CC#N

| bond | radicals formed | bond dissociation enthalpy (kJ/mol) |
| --- | --- | --- |
| C-C | [C]#C + [CH2]C(O)CC#N | 530.3 |
| C-C | C#C[CH2] + N#CC[CH]O | 325.9 |
| C-O | C#CC[CH]CC#N + [OH] | 412.2 |
| C-C | C#CC[CH]O + [CH2]C#N | 339.5 |
| C-C | C#CCC([CH2])O + [C]#N | 509.3 |
| C-H | [C]#CCC(O)CC#N + [H] | 558.0 |
| C-H | C#C[CH]C(O)CC#N + [H] | 381.2 |
| C-H | C#CC[C](O)CC#N + [H] | 400.5 |
| O-H | C#CCC([O])CC#N + [H] | 456.0 |
| C-H | C#CCC(O)[CH]C#N + [H] | 395.9 |

## C#CCC(O)CC(=O)O

| bond | radicals formed | bond dissociation enthalpy (kJ/mol) |
| --- | --- | --- |
| C-C | [C]#C + [CH2]C(O)CC(=O)O | 530.4 |
| C-C | C#C[CH2] + O=C(O)C[CH]O | 320.2 |
| C-O | C#CC[CH]CC(=O)O + [OH] | 415.0 |
| C-C | C#CC[CH]O + [CH2]C(=O)O | 358.8 |
| C-C | C#CCC([CH2])O + O=[C]O | 399.7 |
| C-O | C#CCC(O)C[C]=O + [OH] | 462.9 |
| C-H | [C]#CCC(O)CC(=O)O + [H] | 558.2 |
| C-H | C#C[CH]C(O)CC(=O)O + [H] | 380.2 |
| C-H | C#CC[C](O)CC(=O)O + [H] | 397.2 |
| O-H | C#CCC([O])CC(=O)O + [H] | 458.7 |
| C-H | C#CCC(O)[CH]C(=O)O + [H] | 404.4 |
| O-H | C#CCC(O)CC([O])=O + [H] | 466.4 |

## C#CCC(O)CC(C)(C)C

| bond | radicals formed | bond dissociation enthalpy (kJ/mol) |
| --- | --- | --- |
| C-C | [C]#C + [CH2]C(O)CC(C)(C)C | 532.1 |
| C-C | C#C[CH2] + CC(C)(C)C[CH]O | 317.1 |
| C-O | C#CC[CH]CC(C)(C)C + [OH] | 402.3 |
| C-C | C#CC[CH]O + [CH2]C(C)(C)C | 361.8 |
| C-C | C#CCC([CH2])O + C[C](C)C | 360.5 |
| C-C | C#CCC(O)C[C](C)C + [CH3] | 358.0 |
| C-H | [C]#CCC(O)CC(C)(C)C + [H] | 556.6 |
| C-H | C#C[CH]C(O)CC(C)(C)C + [H] | 380.3 |
| C-H | C#CC[C](O)CC(C)(C)C + [H] | 391.3 |
| O-H | C#CCC([O])CC(C)(C)C + [H] | 444.2 |
| C-H | C#CCC(O)[CH]C(C)(C)C + [H] | 415.3 |
| C-H | C#CCC(O)CC([CH2])(C)C + [H] | 428.9 |

## C#CCC(O)CC(F)(F)F

| bond | radicals formed | bond dissociation enthalpy (kJ/mol) |
| --- | --- | --- |
| C-C | [C]#C + [CH2]C(O)CC(F)(F)F | 532.0 |
| C-C | C#C[CH2] + O[CH]CC(F)(F)F | 319.7 |
| C-O | C#CC[CH]CC(F)(F)F + [OH] | 404.3 |
| C-C | C#CC[CH]O + [CH2]C(F)(F)F | 375.7 |
| C-C | C#CCC([CH2])O + F[C](F)F | 423.3 |
| C-F | C#CCC(O)C[C](F)F + [F] | 531.9 |
| C-H | [C]#CCC(O)CC(F)(F)F + [H] | 558.8 |
| C-H | C#C[CH]C(O)CC(F)(F)F + [H] | 380.0 |
| C-H | C#CC[C](O)CC(F)(F)F + [H] | 399.0 |
| O-H | C#CCC([O])CC(F)(F)F + [H] | 456.9 |
| C-H | C#CCC(O)[CH]C(F)(F)F + [H] | 431.8 |

## C#CCC(O)CN

| bond | radicals formed | bond dissociation enthalpy (kJ/mol) |
| --- | --- | --- |
| C-C | [C]#C + [CH2]C(O)CN | 528.9 |
| C-C | C#C[CH2] + NC[CH]O | 315.4 |
| C-O | C#CC[CH]CN + [OH] | 416.7 |
| C-C | C#CC[CH]O + [CH2]N | 344.6 |
| C-N | C#CCC([CH2])O + [NH2] | 370.5 |
| C-H | [C]#CCC(O)CN + [H] | 557.5 |
| C-H | C#C[CH]C(O)CN + [H] | 376.5 |
| C-H | C#CC[C](O)CN + [H] | 392.9 |
| O-H | C#CCC([O])CN + [H] | 449.1 |
| C-H | C#CCC(O)[CH]N + [H] | 389.6 |
| N-H | C#CCC(O)C[NH] + [H] | 419.8 |

## C#CCC(O)CNC(C)=O

| bond | radicals formed | bond dissociation enthalpy (kJ/mol) |
| --- | --- | --- |
| C-C | [C]#C + [CH2]C(O)CNC(C)=O | 532.7 |
| C-C | C#C[CH2] + CC(=O)NC[CH]O | 312.7 |
| C-O | C#CC[CH]CNC(C)=O + [OH] | 417.8 |
| C-C | C#CC[CH]O + [CH2]NC(C)=O | 350.8 |
| C-N | C#CCC([CH2])O + CC([NH])=O | 414.4 |
| C-N | C#CCC(O)C[NH] + C[C]=O | 407.1 |
| C-C | C#CCC(O)CN[C]=O + [CH3] | 373.4 |
| C-H | [C]#CCC(O)CNC(C)=O + [H] | 552.9 |
| C-H | C#C[CH]C(O)CNC(C)=O + [H] | 379.1 |
| C-H | C#CC[C](O)CNC(C)=O + [H] | 391.5 |
| O-H | C#CCC([O])CNC(C)=O + [H] | 453.7 |
| C-H | C#CCC(O)[CH]NC(C)=O + [H] | 395.5 |
| N-H | C#CCC(O)C[N]C(C)=O + [H] | 456.7 |
| C-H | C#CCC(O)CNC([CH2])=O + [H] | 412.4 |

## C#CCC(O)COC

| bond | radicals formed | bond dissociation enthalpy (kJ/mol) |
| --- | --- | --- |
| C-C | [C]#C + [CH2]C(O)COC | 528.1 |
| C-C | C#C[CH2] + COC[CH]O | 319.2 |
| C-O | C#CC[CH]COC + [OH] | 413.3 |
| C-C | C#CC[CH]O + [CH2]OC | 357.0 |
| C-O | C#CCC([CH2])O + C[O] | 365.7 |
| C-O | C#CCC(O)C[O] + [CH3] | 353.1 |
| C-H | [C]#CCC(O)COC + [H] | 557.7 |
| C-H | C#C[CH]C(O)COC + [H] | 378.0 |
| C-H | C#CC[C](O)COC + [H] | 399.2 |
| O-H | C#CCC([O])COC + [H] | 447.4 |
| C-H | C#CCC(O)[CH]OC + [H] | 405.5 |
| C-H | C#CCC(O)CO[CH2] + [H] | 405.0 |

## C#CCC(O)CS

| bond | radicals formed | bond dissociation enthalpy (kJ/mol) |
| --- | --- | --- |
| C-C | [C]#C + [CH2]C(O)CS | 528.8 |
| C-C | C#C[CH2] + O[CH]CS | 316.3 |
| C-O | C#CC[CH]CS + [OH] | 405.0 |
| C-C | C#CC[CH]O + [CH2]S | 345.5 |
| C-S | C#CCC([CH2])O + [SH] | 321.1 |
| C-H | [C]#CCC(O)CS + [H] | 558.1 |
| C-H | C#C[CH]C(O)CS + [H] | 378.2 |
| C-H | C#CC[C](O)CS + [H] | 391.3 |
| O-H | C#CCC([O])CS + [H] | 452.8 |
| C-H | C#CCC(O)[CH]S + [H] | 397.6 |
| S-H | C#CCC(O)C[S] + [H] | 365.6 |